Proton affinity by substituent, calculated (gas phase, 298.15 K, from a machine-learned potential, ±0.02 eV)

substituent: molecule | product | proton affinity (eV)
2-hydroxyethyl: O=C(O)CNCCO | OCCNCC(O)=[OH+] | 9.167
4-cyanophenyl: N#Cc1ccc(NCC(=O)O)cc1 | N#Cc1ccc(NCC(O)=[OH+])cc1 | 8.324
chloro: O=C(O)CNCl | OC(=[OH+])CNCl | 8.342
phenoxy: O=C(O)CNOc1ccccc1 | OC(=[OH+])CNOc1ccccc1 | 8.615
methylthio: CSNCC(=O)O | CSNCC(O)=[OH+] | 8.643
trifluoromethoxy: O=C(O)CNOC(F)(F)F | OC(=[OH+])CNOC(F)(F)F | 8.229
bromo: O=C(O)CNBr | OC(=[OH+])CNBr | 8.405
fluoro: O=C(O)CNF | OC(=[OH+])CNF | 8.235
chloromethyl: O=C(O)CNCCl | OC(=[OH+])CNCCl | 8.496
fluoromethyl: O=C(O)CNCF | OC(=[OH+])CNCF | 8.616
ethynyl: C#CNCC(=O)O | C#CNCC(O)=[OH+] | 8.389
propynyl: CC#CNCC(=O)O | CC#CNCC(O)=[OH+] | 8.574
mercapto: O=C(O)CNS | OC(=[OH+])CNS | 8.443
2-furyl: O=C(O)CNc1ccco1 | OC(=[OH+])CNc1ccco1 | 8.643
hydroxy: O=C(O)CNO | ONCC(O)=[OH+] | 8.484
dihydroxyboryl: O=C(O)CNB(O)O | OB(O)NCC(O)=[OH+] | 8.671
carboxymethyl: O=C(O)CNCC(=O)O | O=C(O)CNCC(O)=[OH+] | 9.188
difluoromethyl: O=C(O)CNC(F)F | OC(=[OH+])CNC(F)F | 8.422
vinyl: C=CNCC(=O)O | C=CNCC(O)=[OH+] | 8.561
4-pyridyl: O=C(O)CNc1ccncc1 | OC(=[OH+])CNc1ccncc1 | 8.396
trifluoromethyl: O=C(O)CNC(F)(F)F | OC(=[OH+])CNC(F)(F)F | 8.224
phenyl: O=C(O)CNc1ccccc1 | OC(=[OH+])CNc1ccccc1 | 8.555
isopropenyl: C=C(C)NCC(=O)O | C=C(C)NCC(O)=[OH+] | 8.649
cyanomethyl: N#CCNCC(=O)O | N#CCNCC(O)=[OH+] | 8.490
methoxy: CONCC(=O)O | CONCC(O)=[OH+] | 8.649
nitro: O=C(O)CN[N+](=O)[O-] | O=[N+]([O-])NCC(O)=[OH+] | 8.172
2-thienyl: O=C(O)CNc1cccs1 | OC(=[OH+])CNc1cccs1 | 8.576
4-nitrophenyl: O=C(O)CNc1ccc([N+](=O)[O-])cc1 | O=[N+]([O-])c1ccc(NCC(O)=[OH+])cc1 | 8.282
oxiranyl: O=C(O)CNC1CO1 | OC(=[OH+])CNC1CO1 | 8.937
cyano: N#CNCC(=O)O | N#CNCC(O)=[OH+] | 7.902
methylsulfonyl: CS(=O)(=O)NCC(=O)O | CS(=O)(=O)NCC(O)=[OH+] | 8.659